Computed positions (Å), a relaxed molecule. Atoms in the order of the SMILES, hydrogens last

| atom | x (Å) | y (Å) | z (Å) |
| --- | --- | --- | --- |
| N1 | -1.927 | -2.753 | 1.095 |
| C2 | -1.562 | -1.377 | 0.845 |
| C3 | -1.481 | -0.972 | -0.613 |
| O4 | -1.701 | -1.750 | -1.516 |
| C5 | -1.129 | 0.479 | -0.952 |
| O6 | -1.173 | 0.654 | -2.340 |
| C7 | 0.230 | 0.832 | -0.390 |
| C8 | 1.384 | 0.419 | -1.054 |
| C9 | 2.638 | 0.701 | -0.531 |
| C10 | 2.732 | 1.400 | 0.667 |
| Cl11 | 4.293 | 1.759 | 1.321 |
| C12 | 1.596 | 1.825 | 1.341 |
| C13 | 0.347 | 1.538 | 0.803 |
| H14 | -2.787 | -2.973 | 0.608 |
| H15 | -1.228 | -3.367 | 0.702 |
| H16 | -0.599 | -1.160 | 1.309 |
| H17 | -2.279 | -0.708 | 1.330 |
| H18 | -1.879 | 1.114 | -0.466 |
| H19 | -1.454 | -0.199 | -2.701 |
| H20 | 1.295 | -0.107 | -1.994 |
| H21 | 3.536 | 0.388 | -1.041 |
| H22 | 1.691 | 2.379 | 2.262 |
| H23 | -0.543 | 1.876 | 1.317 |

SMILES: NCC(=O)[C@H](O)c1ccc(Cl)cc1